Computed bond dissociation enthalpies of CC(C)(C)c1cc2cccc(S(C)(=O)=O)c2[nH]1 (isolated molecules, 298.15 K, machine-learned potential, ±3 kJ/mol)

bond	radicals formed	bond dissociation enthalpy (kJ/mol)
C-S	CC(C)(C)c1cc2cccc([S](=O)=O)c2[nH]1 + methyl radical ([CH3])	301
C-C	methyl radical ([CH3]) + C[C](C)c1cc2cccc(S(C)(=O)=O)c2[nH]1	309
C-S	CC(C)(C)c1cc2ccc[c]c2[nH]1 + C[S](=O)=O	371
N-H	CC(C)(C)C1=Cc2cccc(S(C)(=O)=O)c2[N]1 + hydrogen atom ([H])	405
C-H	[CH2]C(C)(C)c1cc2cccc(S(C)(=O)=O)c2[nH]1 + hydrogen atom ([H])	428
C-H	[CH2]S(=O)(=O)c1cccc2cc(C(C)(C)C)[nH]c12 + hydrogen atom ([H])	435
C-C	tert-butyl radical (C[C](C)C) + CS(=O)(=O)c1cccc2c[c][nH]c12	455
C-H	CC(C)(C)c1cc2[c]ccc(S(C)(=O)=O)c2[nH]1 + hydrogen atom ([H])	473
C-H	CC(C)(C)c1cc2c[c]cc(S(C)(=O)=O)c2[nH]1 + hydrogen atom ([H])	475
C-H	CC(C)(C)c1cc2cc[c]c(S(C)(=O)=O)c2[nH]1 + hydrogen atom ([H])	480
C-H	CC(C)(C)c1[c]c2cccc(S(C)(=O)=O)c2[nH]1 + hydrogen atom ([H])	501